Conformers, computed (gas phase, atoms numbered as in the SMILES, hydrogens last, ±0.1 kcal/mol):

O=C(O)c1csc(Br)n1

conformer: shape | relative energy (kcal/mol)
1: O1-C2-O3-H10 -180°; O1-C2-C4-C5 0°; hydrogen bond O3-H···N9 2.10 Å | 0.00
2: O1-C2-O3-H10 0°; O1-C2-C4-C5 -1° | 1.23
3: O1-C2-O3-H10 0°; O1-C2-C4-C5 180° | 1.88

NS(=O)(=O)c1cccc(Cl)c1

1: H12-N1-S2-O3 -1°; N1-S2-C5-C6 -95° | 0.00
2: H12-N1-S2-O3 179°; N1-S2-C5-C6 -92° | 0.06

CP(C)/C(=N\O)[C@]1(OC(F)(F)F)CCCNCC1

1: C1-P2-C4-N5 161°; C4-N5-O6-H25 177°; P2-C4-C7-O8 57°; C4-C7-O8-C9 70°; C7-O8-C9-F10 -165° | 0.00
2: C1-P2-C4-N5 -66°; C4-N5-O6-H25 -176°; P2-C4-C7-O8 -54°; C4-C7-O8-C9 -73°; C7-O8-C9-F10 42° | 0.34
3: C1-P2-C4-N5 172°; C4-N5-O6-H25 174°; P2-C4-C7-O8 -34°; C4-C7-O8-C9 -75°; C7-O8-C9-F10 -80° | 0.91
4: C1-P2-C4-N5 51°; C4-N5-O6-H25 179°; P2-C4-C7-O8 -45°; C4-C7-O8-C9 -75°; C7-O8-C9-F10 -81° | 1.17

C=CCC[C@H](C=C)C1CC1

1: C1-C2-C3-C4 121°; C2-C3-C4-C5 -65°; C3-C4-C5-C6 -63°; C4-C5-C6-C7 119°; C4-C5-C8-C9 -155° | 0.00
2: C1-C2-C3-C4 -118°; C2-C3-C4-C5 -177°; C3-C4-C5-C6 -63°; C4-C5-C6-C7 120°; C4-C5-C8-C9 -85° | 0.52
3: C1-C2-C3-C4 119°; C2-C3-C4-C5 -65°; C3-C4-C5-C6 -63°; C4-C5-C6-C7 125°; C4-C5-C8-C9 88° | 1.02
4: C1-C2-C3-C4 -119°; C2-C3-C4-C5 -177°; C3-C4-C5-C6 65°; C4-C5-C6-C7 -130°; C4-C5-C8-C9 -149° | 1.09
5: C1-C2-C3-C4 117°; C2-C3-C4-C5 179°; C3-C4-C5-C6 64°; C4-C5-C6-C7 -130°; C4-C5-C8-C9 -79° | 1.11

C[Si](C)(C)[C@H]1COC(=O)[C@H]1C1CC1

1: C1-Si2-C5-C6 -57°; C8-C10-C11-C12 -74° | 0.00
2: C1-Si2-C5-C6 58°; C8-C10-C11-C12 -88° | 0.65
3: C1-Si2-C5-C6 177°; C8-C10-C11-C12 167° | 4.94
4: C1-Si2-C5-C6 164°; C8-C10-C11-C12 82° | 5.95

C[Si](C)(C)[C@H]1COC(=O)[C@@H]1C1CC1

1: C1-Si2-C5-C6 -74°; C8-C10-C11-C12 76° | 0.00
2: C1-Si2-C5-C6 172°; C8-C10-C11-C12 -34° | 0.68
3: C1-Si2-C5-C6 -179°; C8-C10-C11-C12 43° | 0.89
4: C1-Si2-C5-C6 -177°; C8-C10-C11-C12 153° | 1.03
5: C1-Si2-C5-C6 -180°; C8-C10-C11-C12 -92° | 1.54